Tautomers (calculated, isolated molecules, 298.15 K, from a machine-learned potential, ±1.4 kJ/mol)

tautomer A	tautomer B	ΔH (A to B) (kJ/mol)	ΔG (A to B) (kJ/mol)
C=CC(N)C(=O)O	C=CC(N)=C(O)O	58	58
C=CC(N)C(=O)O	C=CC(=N)C(O)O	70	69